# Calculated dissociation curves (gas phase, molecules kept rigid in the shapes that they have in contact, zero with the same shapes far apart, from a machine-learned potential, ±0.1 kcal/mol)

## C=C[C@@H]1C[C@@H]1S and Nc1ccccc1, S···C

| distance (Å) | interaction energy (kcal/mol) |
| --- | --- |
| 3.53 | -3.6 |
| 3.73 | -5.6 |
| 3.93 | -6.1 |
| 4.13 | -5.8 |
| 4.33 | -5.2 |
| 4.63 | -4.2 |
| 4.93 | -3.2 |
| 5.43 | -2.0 |
| 5.93 | -1.3 |
| 6.93 | -0.5 |
| 7.93 | -0.3 |
| 9.93 | -0.1 |

## O=C(O)CN[SiH3] and COC=O, Si···C

| distance (Å) | interaction energy (kcal/mol) |
| --- | --- |
| 3.58 | -4.1 |
| 3.78 | -6.7 |
| 3.98 | -7.3 |
| 4.18 | -7.0 |
| 4.38 | -6.2 |
| 4.68 | -5.0 |
| 4.98 | -3.9 |
| 5.48 | -2.5 |
| 5.98 | -1.6 |
| 6.98 | -0.7 |
| 7.98 | -0.3 |
| 9.98 | -0.1 |

## C=NC(=O)CC and Fc1ccccc1, C···C

| distance (Å) | interaction energy (kcal/mol) |
| --- | --- |
| 3.09 | -2.4 |
| 3.29 | -4.5 |
| 3.49 | -4.9 |
| 3.69 | -4.6 |
| 3.89 | -4.1 |
| 4.19 | -3.2 |
| 4.49 | -2.4 |
| 4.99 | -1.5 |
| 5.49 | -1.0 |
| 6.49 | -0.4 |
| 7.49 | -0.2 |
| 9.49 | -0.1 |